# Reaction thermochemistry (computed, isolated molecules, 298.15 K, from a machine-learned potential, ±3 kJ/mol)

| reaction | type | reaction enthalpy (kJ/mol) |
| --- | --- | --- |
| CNCS + ClCl ⇌ CNC(S)Cl + Cl | chlorination of a saturated carbon | -132 |
| CNCS + ClCl ⇌ SCNCCl + Cl | chlorination of a saturated carbon | -136 |
| CSN1CCC(S)CC1=O + ClCl ⇌ CSN1C(=O)CC(S)CC1Cl + Cl | chlorination of a saturated carbon | -137 |
| CSN1CCC(S)CC1=O + ClCl ⇌ CSN1CCC(S)C(Cl)C1=O + Cl | chlorination of a saturated carbon | -113 |
| SC1COOO1 + ClCl ⇌ SC1(Cl)COOO1 + Cl | chlorination of a saturated carbon | -109 |
| SC1COOO1 + ClCl ⇌ SC1OOOC1Cl + Cl | chlorination of a saturated carbon | -118 |
| COC(C)CCC(F)(F)F + ClCl ⇌ COC(C)CC(Cl)C(F)(F)F + Cl | chlorination of a saturated carbon | -110 |
| COC(C)CCC(F)(F)F + ClCl ⇌ CC(CCC(F)(F)F)OCCl + Cl | chlorination of a saturated carbon | -137 |
| COC(C)CCC(F)(F)F + C ⇌ CC + COCCCC(F)(F)F | exchange of groups with methane | 24 |
| COC(C)CCC(F)(F)F + C ⇌ CC(F)(F)F + CCC(C)OC | exchange of groups with methane | 11 |